**Computed enthalpies of homolysis of CC(=O)CNS(=O)(=O)c1cccc(O)c1 (isolated molecules, 298.15 K, from a machine-learned potential, ±0.03 eV)**

bond: radicals formed; enthalpy of homolysis (eV)
- C-C: methyl radical ([CH3]) + O=[C]CNS(=O)(=O)c1cccc(O)c1; 3.779
- C-C: acetyl radical (C[C]=O) + [CH2]NS(=O)(=O)c1cccc(O)c1; 3.471
- C-N: [CH2]C(C)=O + [NH]S(=O)(=O)c1cccc(O)c1; 3.783
- N-S: CC(=O)C[NH] + O=[S](=O)c1cccc(O)c1; 3.251
- C-S: CC(=O)CN[S](=O)=O + Oc1c[c]ccc1; 3.715
- C-O: CC(=O)CNS(=O)(=O)c1c[c]ccc1 + hydroxyl radical ([OH]); 4.848
- C-H: [CH2]C(=O)CNS(=O)(=O)c1cccc(O)c1 + hydrogen atom ([H]); 4.202
- C-H: CC(=O)[CH]NS(=O)(=O)c1cccc(O)c1 + hydrogen atom ([H]); 3.605
- N-H: CC(=O)C[N]S(=O)(=O)c1cccc(O)c1 + hydrogen atom ([H]); 4.506
- C-H: CC(=O)CNS(=O)(=O)c1[c]ccc(O)c1 + hydrogen atom ([H]); 5.014
- C-H: CC(=O)CNS(=O)(=O)c1c[c]cc(O)c1 + hydrogen atom ([H]); 4.910
- C-H: CC(=O)CNS(=O)(=O)c1cc[c]c(O)c1 + hydrogen atom ([H]); 4.928
- O-H: CC(=O)CNS(=O)(=O)c1cccc([O])c1 + hydrogen atom ([H]); 3.850
- C-H: CC(=O)CNS(=O)(=O)c1[c]c(O)ccc1 + hydrogen atom ([H]); 4.985